**Proton affinities, computed (gas phase, 298.15 K, from a machine-learned potential, ±2 kJ/mol)**

NNC(=Nc1nnc2ncncc2n1)c1cccnc1[N+](=O)[O-]

ion formed: atom, proton affinity (kJ/mol)
- NNC(=[NH+]c1nnc2ncncc2n1)c1cccnc1[N+](=O)[O-]: N, 955
- NNC(=Nc1nc2cncnc2n[nH+]1)c1cccnc1[N+](=O)[O-]: N, 930
- NNC(=Nc1n[nH+]c2ncncc2n1)c1cccnc1[N+](=O)[O-]: N, 912
- NNC(=Nc1nnc2[nH+]cncc2n1)c1cccnc1[N+](=O)[O-]: N, 909
- NNC(=Nc1nnc2ncncc2[nH+]1)c1cccnc1[N+](=O)[O-]: N, 906
- NNC(=Nc1nnc2nc[nH+]cc2n1)c1cccnc1[N+](=O)[O-]: N, 902
- NNC(=Nc1nnc2ncncc2n1)c1ccc[nH+]c1[N+](=O)[O-]: N, 886
- [NH3+]NC(=Nc1nnc2ncncc2n1)c1cccnc1[N+](=O)[O-]: N, 881

ON=CC1(C(F)F)CCCOC1

- O[NH+]=CC1(C(F)F)CCCOC1: N, 870

C=CCSCN(C)C

- C=CCSC[NH+](C)C: N, 952

CC(C)c1csc(CN)n1

- CC(C)c1csc(CN)[nH+]1: N, 966
- CC(C)c1csc(C[NH3+])n1: N, 933

C=C(C)C(CO)OP(=O)(O)O

- C=C(C)C(CO)OP(O)(O)=[OH+]: O, 901
- C=C(C)C(CO)[OH+]P(=O)(O)O: O, 780